A molecule relaxed and distorted: calculated positions (Å); atoms in the order of the SMILES, hydrogens last

**CC#CCC(=N)OCCO**

11.4 kcal/mol higher:
21
positions
C -4.177 -1.439 0.408
C -2.714 -1.469 0.163
C -1.569 -1.500 -0.002
C -0.125 -1.608 -0.246
C 0.521 -0.205 -0.310
N -0.028 0.921 -0.284
O 1.871 -0.333 -0.487
C 2.621 0.854 -0.704
C 2.785 1.805 0.486
O 1.820 2.814 0.554
H -4.367 -0.727 1.323
H -4.561 -2.378 0.643
H -4.701 -1.019 -0.433
H 0.409 -2.131 0.597
H 0.091 -2.068 -1.180
H -1.045 0.771 -0.121
H 2.187 1.391 -1.565
H 3.608 0.473 -1.015
H 2.760 1.167 1.378
H 3.747 2.283 0.412
H 0.997 2.433 0.345

Relaxed:
21
positions
C -4.174 -1.397 0.444
C -2.736 -1.459 0.201
C -1.548 -1.528 0.005
C -0.111 -1.571 -0.230
C 0.522 -0.201 -0.318
N -0.061 0.924 -0.254
O 1.843 -0.330 -0.478
C 2.615 0.862 -0.727
C 2.775 1.775 0.479
O 1.829 2.813 0.547
H -4.393 -0.751 1.291
H -4.566 -2.389 0.661
H -4.698 -1.008 -0.427
H 0.394 -2.118 0.567
H 0.113 -2.102 -1.155
H -1.061 0.784 -0.138
H 2.169 1.413 -1.555
H 3.582 0.466 -1.028
H 2.772 1.156 1.383
H 3.754 2.252 0.411
H 0.978 2.406 0.321